Geometry (computed, isolated molecules, Å, at the energy minimum)

49
C17H28N2OS
H -2.794 2.367 -0.548
H -0.740 0.651 -2.685
H -1.721 -2.997 0.940
H 0.036 -3.132 1.109
C -1.535 0.007 3.791
H 0.352 0.239 -0.570
H 1.816 -2.402 -0.197
H -1.027 -1.707 -2.000
C 1.768 -1.311 -0.209
C 2.469 3.083 -1.340
H -2.060 -0.340 -0.422
C -0.029 -1.270 -2.039
N -0.690 -1.269 0.355
C 1.255 0.464 -3.497
H 3.842 -0.997 -0.717
H -1.199 -0.417 4.735
H -2.594 -1.058 2.191
H -0.810 2.079 3.572
N 1.835 2.607 -2.370
C -0.575 0.894 1.742
H -2.515 0.446 3.972
C 0.360 -0.849 -0.605
H 1.905 -0.336 -3.860
C 1.959 1.235 -2.422
C 2.705 0.676 -1.421
H 1.089 1.146 -4.329
H 0.641 -2.058 -2.398
S 3.259 1.910 -0.360
C 2.863 -0.783 -1.147
H 0.426 -0.942 2.108
H 1.990 -0.967 0.803
H 2.525 4.134 -1.102
C -2.065 1.592 -0.308
C -1.825 1.600 1.195
C -0.545 1.068 3.267
H -0.574 -0.527 -3.963
H -0.718 -3.186 -0.493
C -0.541 -0.645 1.671
H -1.450 -2.067 3.066
H 0.458 0.863 3.643
H -1.739 2.646 1.504
C -1.618 -1.064 2.679
C -0.771 -2.721 0.489
H -1.136 1.857 -0.832
C -0.088 -0.136 -3.067
O -2.605 0.382 -0.794
H -2.723 1.210 1.680
H 2.818 -1.310 -2.101
H 0.314 1.335 1.282

Structure: CN([C@@H]1CCCc2ncsc2CC1)[C@@H]1CCC[C@@H]1CCO

49
C17H28N2OS
H 0.754 -1.578 -2.058
H -1.006 -2.423 -0.777
C 1.715 1.051 -2.232
H -0.548 -0.286 -3.346
H 1.623 3.696 -0.294
H -2.951 0.387 -0.584
H 0.340 1.973 0.698
N -0.326 -0.655 4.104
C 2.219 2.481 -2.014
O 1.603 -1.984 -2.295
H 2.080 -1.315 -0.405
H -1.781 -1.126 -2.408
C -1.022 -0.418 -0.013
H -1.217 -2.938 3.437
S -1.261 1.643 3.475
H 1.610 3.189 -2.577
H -0.297 -0.222 0.775
C -2.205 0.534 0.200
C -0.874 -2.617 1.337
H -2.639 -2.409 2.550
H -0.163 1.875 -1.691
H -2.500 -2.028 0.046
N -0.294 -0.173 -1.271
C -1.295 -0.864 3.145
C -2.895 0.347 1.559
H 1.640 0.807 0.508
C -1.562 -2.257 2.660
H 0.476 1.014 5.095
H 3.451 0.524 -1.052
C -1.918 0.265 2.686
H 3.408 -1.932 -1.380
C -1.413 -1.906 0.093
H 2.993 2.661 0.034
H 0.198 -2.423 1.423
H -3.472 -0.578 1.551
C 2.498 -1.333 -1.417
H -1.813 0.645 -2.534
C 2.041 2.710 -0.490
C 0.485 1.070 -1.304
H 1.421 0.873 -3.267
C 2.854 0.081 -1.855
C -0.211 0.613 4.366
H -1.850 1.564 0.116
C -1.160 -0.232 -2.447
H 3.512 0.025 -2.724
C 1.086 1.597 -0.000
H -0.984 -3.693 1.190
H 3.252 2.607 -2.337
H -3.606 1.157 1.721

Structure: CN([C@@H]1CCCc2ncsc2CC1)[C@H]1CCC[C@H]1CCO

36
C16H18N2
C -2.000 -1.171 0.418
C 0.774 0.545 -3.174
H 0.701 1.966 5.187
C -0.698 -0.563 -1.526
N -1.080 -1.543 -0.647
H 1.267 -1.192 -1.977
H -1.456 0.196 -1.681
H -1.997 -2.182 2.944
C -0.746 -0.790 3.993
H 0.740 -2.163 0.241
C -0.116 -2.566 -0.311
H -0.547 2.960 -5.154
C -0.537 0.538 1.571
C 0.028 0.364 3.923
H 0.365 0.460 6.043
C -0.193 1.355 -3.783
C 0.121 1.021 2.693
H 2.900 0.189 -3.136
C 0.200 2.333 -4.683
H 1.824 0.619 5.071
C 0.474 -0.488 -2.192
N 1.467 2.566 -5.042
C 2.387 1.780 -4.475
H -0.443 1.064 0.630
H 0.244 -3.038 -1.223
C 2.098 0.780 -3.558
H 3.413 1.963 -4.770
H -2.694 -0.436 0.009
C -1.310 -0.623 1.645
H -2.579 -2.053 0.696
H -0.603 -3.319 0.305
H -0.836 -1.314 4.936
H 0.713 1.924 2.616
H -1.246 1.218 -3.582
C 0.767 0.881 5.124
C -1.403 -1.280 2.867

Structure: Cc1ccc(CN(C)/C=C/c2ccncc2)cc1

29
C7H13N5O3Si
H -1.978 -0.930 4.401
N -0.737 -1.690 1.710
C 2.041 0.863 1.272
H -0.025 2.498 -1.848
O -1.760 -1.556 3.700
H 2.856 0.140 1.270
Si 0.701 0.369 0.087
H -1.561 1.252 -0.495
H 1.979 0.946 -1.903
N -0.506 -3.459 0.428
H -0.873 2.039 0.920
C 1.431 0.047 -1.616
H -1.296 0.972 -4.743
C -0.026 -1.312 0.575
N -0.067 0.684 -3.367
H -0.014 -1.262 -2.709
C -1.093 -0.865 2.770
H 1.655 0.956 2.286
N -0.060 2.769 -0.872
H 2.133 -0.785 -1.547
C -0.998 -3.033 1.546
H -1.538 -3.616 2.269
N 0.109 -2.368 -0.187
H -0.649 3.589 -0.817
C 0.387 -0.255 -2.633
O -0.830 0.303 2.827
O -1.086 0.201 -4.213
C -0.636 1.670 -0.077
H 2.440 1.832 0.967

Structure: C[Si@@](CN)(C/C=N/O)c1nncn1C(=O)O